Reaction thermochemistry (computed, gas phase, 298.15 K, from a machine-learned potential, ±0.03 eV)

reaction: type; heat of reaction (eV); ΔG (eV)
O=NOCCCCBr + chlorine (ClCl) ⇌ O=NOC(Cl)CCCBr + hydrogen chloride (Cl): chlorination of a saturated carbon; -1.344; -1.330
O=NOCCCCBr + methane (C) ⇌ bromomethane (CBr) + CCCCON=O: exchange of groups with methane; 0.190; 0.105
O=NOCCCCBr + chlorine (ClCl) ⇌ O=NOCCCC(Cl)Br + hydrogen chloride (Cl): chlorination of a saturated carbon; -1.139; -1.112
O=NOCCCCBr + hydrogen chloride (Cl) ⇌ O=NOCCCCCl + hydrogen bromide (Br): exchange of bromine for chlorine; 0.091; 0.074
CC(C)C(Oc1ccccc1)c1ccccc1 + chlorine (ClCl) ⇌ CC(C)C(Oc1ccccc1Cl)c1ccccc1 + hydrogen chloride (Cl): chlorination of the aromatic ring; -1.232; -1.198
CC(C)C(Oc1ccccc1)c1ccccc1 + chlorine (ClCl) ⇌ CC(C)C(Oc1ccccc1)c1ccccc1Cl + hydrogen chloride (Cl): chlorination of the aromatic ring; -1.296; -1.256
CC(C)C(Oc1ccccc1)c1ccccc1 + chlorine (ClCl) ⇌ CC(C)(Cl)C(Oc1ccccc1)c1ccccc1 + hydrogen chloride (Cl): chlorination of a saturated carbon; -1.380; -1.324
CC(C)C(Oc1ccccc1)c1ccccc1 + nitric acid (O[N+](=O)[O-]) ⇌ CC(C)C(Oc1cccc([N+](=O)[O-])c1)c1ccccc1 + water (O): nitration of the aromatic ring with nitric acid; -1.353; -1.275